Conformers (computed, isolated molecules, atoms numbered as in the SMILES, hydrogens last, ±0.4 kJ/mol)

C[C@H](CN)P(C)C

conformer	shape	ΔE (kJ/mol)
1	C1-C2-C3-N4 -59°; C2-C3-N4-H14 64°; C1-C2-P5-C6 -62°	0.00
2	C1-C2-C3-N4 61°; C2-C3-N4-H14 56°; C1-C2-P5-C6 -69°	1.06
3	C1-C2-C3-N4 62°; C2-C3-N4-H14 170°; C1-C2-P5-C6 -68°	1.15
4	C1-C2-C3-N4 166°; C2-C3-N4-H14 62°; C1-C2-P5-C6 37°	1.67
5	C1-C2-C3-N4 60°; C2-C3-N4-H14 -74°; C1-C2-P5-C6 42°	4.52

C=CNC(=S)NC

conformer	shape	ΔE (kJ/mol)
1	C1-C2-N3-C4 -169°; C2-N3-C4-S5 -169°; N3-C4-N6-C7 178°	0.00
2	C1-C2-N3-C4 -179°; C2-N3-C4-S5 0°; N3-C4-N6-C7 179°	0.46
3	C1-C2-N3-C4 -180°; C2-N3-C4-S5 0°; N3-C4-N6-C7 0°	0.55
4	C1-C2-N3-C4 21°; C2-N3-C4-S5 -171°; N3-C4-N6-C7 174°	3.64
5	C1-C2-N3-C4 -176°; C2-N3-C4-S5 149°; N3-C4-N6-C7 -35°	14.20